Calculated positions (Å), relaxed molecules. Atoms in no particular order

atom x y z
C1 -0.744 0.733 -1.086
S2 -2.205 0.530 -2.122
O3 -0.982 0.554 0.296
H4 -1.956 -1.231 0.013
H5 1.538 -2.364 1.434
H6 -3.294 1.869 -0.448
H7 2.078 -1.765 -0.826
H8 -2.640 2.875 -1.765
H9 3.280 0.807 0.315
H10 0.388 -1.548 2.498
H11 -0.363 1.745 -1.197
C12 2.638 -0.067 0.303
C13 -1.186 -0.793 0.650
H14 3.391 -0.691 -1.556
H15 2.391 -0.247 2.398
C16 0.905 -1.483 1.535
C17 -3.148 1.944 -1.522
C18 1.758 -0.227 1.505
H19 0.000 0.024 -1.451
O20 -0.053 -1.588 0.490
H21 -4.114 1.923 -2.018
H22 1.122 0.654 1.607
C23 2.705 -0.888 -0.744
H24 -1.506 -0.770 1.693

Bonds of each atom but hydrogen, with their lengths:
C1: S2 1.803, O3 1.414, H11 1.087, H19 1.091
S2: C1 1.803, C17 1.802
O3: C1 1.414, C13 1.408
C12: H9 1.085, C18 1.498, C23 1.332
C13: O3 1.408, H4 1.091, O20 1.393, H24 1.091
C16: H5 1.090, H10 1.095, C18 1.519, O20 1.422
C17: S2 1.802, H6 1.086, H8 1.088, H21 1.086
C18: C12 1.498, H15 1.095, C16 1.519, H22 1.091
O20: C13 1.393, C16 1.422
C23: H7 1.081, C12 1.332, H14 1.081

Double bond: C12=C23

SMILES: C=CCCOCOCSC

Atoms in the order of the SMILES: C23, C12, C18, C16, O20, C13, O3, C1, S2, C17

atom x y z
O1 -0.455 -2.081 -3.243
C2 0.239 -0.962 -2.903
O3 0.583 2.623 4.047
H4 -1.274 -1.154 1.378
C5 0.019 0.559 1.202
H6 0.823 -0.498 -3.685
C7 0.628 2.176 2.921
H8 0.650 1.133 0.532
H9 0.786 0.430 -1.484
H10 -0.698 0.466 3.206
C11 -0.653 -0.605 0.681
C12 -0.569 -1.055 -0.592
H13 -1.127 -1.945 -0.853
C14 -0.088 0.983 2.477
H15 -0.305 -2.279 -4.167
H16 1.240 2.670 2.143
C17 0.202 -0.460 -1.659

Bonds of each atom but hydrogen, with their lengths:
O1: C2 1.360, H15 0.957
C2: O1 1.360, H6 1.081, C17 1.342
O3: C7 1.212
C5: H8 1.085, C11 1.441, C14 1.348
C7: O3 1.212, C14 1.460, H16 1.106
C11: H4 1.083, C5 1.441, C12 1.353
C12: C11 1.353, H13 1.082, C17 1.445
C14: C5 1.348, C7 1.460, H10 1.082
C17: C2 1.342, H9 1.079, C12 1.445

Double bonds: C2=C17, O3=C7, C5=C14, C11=C12

C14=C5 E: C7 and C11 on opposite sides
C11=C12 Z: C5 and C17 on the same side
C17=C2 Z: C12 and O1 on the same side

SMILES: O=C/C=C/C=C\C=C/O

Atoms in the order of the SMILES: O3, C7, C14, C5, C11, C12, C17, C2, O1